**Computed reaction enthalpies from bond strengths (gas phase, 298.15 K, bond dissociation enthalpies in kJ/mol, from a machine-learned potential, ±3 kJ/mol)**

CC(C)(C)C1CN(C(F)(F)F)CCO1 + chlorine, ClCl -> FC(F)(F)N1CCOC(Cl)C1 + CC(C)(C)Cl; broken C-C in CC(C)(C)C1CN(C(F)(F)F)CCO1 350, Cl-Cl in chlorine, ClCl 242; formed C-Cl in FC(F)(F)N1CCOC(Cl)C1 351, C-Cl in CC(C)(C)Cl 357; ΔH 592 - 708 = -116 kJ/mol